**Electron affinities of radicals, computed (gas phase, 298.15 K, ±0.5 kcal/mol)**

| radical | anion | electron affinity (kcal/mol) |
| --- | --- | --- |
| CC([NH])(C#N)C1CCC1 | CC([NH-])(C#N)C1CCC1 | 39.8 |
| CC([NH])(C#N)C1CC1 | CC([NH-])(C#N)C1CC1 | 41.0 |
| CC([NH])(C#N)C(N)=O | CC([NH-])(C#N)C(N)=O | 52.0 |
| CC(N)(C#N)C([NH])=O | CC(N)(C#N)C([NH-])=O | 83.0 |